Bond dissociation enthalpy by substituent (computed, gas phase, 298.15 K, from a machine-learned potential, ±0.5 kcal/mol)

| substituent | molecule | product | bond dissociation enthalpy (kcal/mol) |
| --- | --- | --- | --- |
| hydroxymethyl | O=[N+]([O-])N1CCN(CO)CC1 | O=[N+]([O-])N1[CH]CN(CO)CC1 + [H] | 93.8 |
| tert-butyl | CC(C)(C)N1CCN([N+](=O)[O-])CC1 | CC(C)(C)N1C[CH]N([N+](=O)[O-])CC1 + [H] | 93.9 |
| benzyl | O=[N+]([O-])N1CCN(Cc2ccccc2)CC1 | O=[N+]([O-])N1[CH]CN(Cc2ccccc2)CC1 + [H] | 94.1 |
| amino | NN1CCN([N+](=O)[O-])CC1 | NN1C[CH]N([N+](=O)[O-])CC1 + [H] | 94.1 |
| acetamido | CC(=O)NN1CCN([N+](=O)[O-])CC1 | CC(=O)NN1C[CH]N([N+](=O)[O-])CC1 + [H] | 94.1 |
| acetoxy | CC(=O)ON1CCN([N+](=O)[O-])CC1 | CC(=O)ON1C[CH]N([N+](=O)[O-])CC1 + [H] | 94.1 |
| aminomethyl | NCN1CCN([N+](=O)[O-])CC1 | NCN1C[CH]N([N+](=O)[O-])CC1 + [H] | 94.2 |
| H | O=[N+]([O-])N1CCNCC1 | O=[N+]([O-])N1[CH]CNCC1 + [H] | 94.2 |
| methoxy | CON1CCN([N+](=O)[O-])CC1 | CON1C[CH]N([N+](=O)[O-])CC1 + [H] | 94.2 |
| phenyl | O=[N+]([O-])N1CCN(c2ccccc2)CC1 | O=[N+]([O-])N1[CH]CN(c2ccccc2)CC1 + [H] | 94.3 |
| carbamoyl | NC(=O)N1CCN([N+](=O)[O-])CC1 | NC(=O)N1C[CH]N([N+](=O)[O-])CC1 + [H] | 94.3 |
| methoxycarbonyl | COC(=O)N1CCN([N+](=O)[O-])CC1 | COC(=O)N1C[CH]N([N+](=O)[O-])CC1 + [H] | 94.5 |
| bromo | O=[N+]([O-])N1CCN(Br)CC1 | O=[N+]([O-])N1[CH]CN(Br)CC1 + [H] | 94.5 |
| carboxy | O=C(O)N1CCN([N+](=O)[O-])CC1 | O=C(O)N1C[CH]N([N+](=O)[O-])CC1 + [H] | 94.6 |
| fluoro | O=[N+]([O-])N1CCN(F)CC1 | O=[N+]([O-])N1[CH]CN(F)CC1 + [H] | 94.6 |
| ethynyl | C#CN1CCN([N+](=O)[O-])CC1 | C#CN1C[CH]N([N+](=O)[O-])CC1 + [H] | 94.6 |
| trifluoromethyl | O=[N+]([O-])N1CCN(C(F)(F)F)CC1 | O=[N+]([O-])N1[CH]CN(C(F)(F)F)CC1 + [H] | 94.9 |
| cyano | N#CN1CCN([N+](=O)[O-])CC1 | N#CN1C[CH]N([N+](=O)[O-])CC1 + [H] | 95.0 |
| nitro | O=[N+]([O-])N1CCN([N+](=O)[O-])CC1 | O=[N+]([O-])N1[CH]CN([N+](=O)[O-])CC1 + [H] | 95.1 |
| vinyl | C=CN1CCN([N+](=O)[O-])CC1 | C=CN1C[CH]N([N+](=O)[O-])CC1 + [H] | 95.3 |

| substituent | molecule | product | bond dissociation enthalpy (kcal/mol) |
| --- | --- | --- | --- |
| dihydroxyboryl | N#CC(N)CB(O)O | N#C[CH]CB(O)O + [NH2] | 76.5 |
| trifluoromethyl | N#CC(N)CC(F)(F)F | N#C[CH]CC(F)(F)F + [NH2] | 77.2 |
| H | CC(N)C#N | C[CH]C#N + [NH2] | 77.7 |
| bromo | N#CC(N)CBr | N#C[CH]CBr + [NH2] | 77.8 |
| methyl | CCC(N)C#N | CC[CH]C#N + [NH2] | 77.9 |
| dimethylamino | CN(C)CC(N)C#N | CN(C)C[CH]C#N + [NH2] | 78.0 |
| isopropenyl | C=C(C)CC(N)C#N | C=C(C)C[CH]C#N + [NH2] | 78.1 |
| ethyl | CCCC(N)C#N | CCC[CH]C#N + [NH2] | 78.1 |
| cyclopropyl | N#CC(N)CC1CC1 | N#C[CH]CC1CC1 + [NH2] | 78.4 |
| allyl | C=CCCC(N)C#N | C=CCC[CH]C#N + [NH2] | 78.6 |
| carbamoyl | N#CC(N)CC(N)=O | N#C[CH]CC(N)=O + [NH2] | 78.8 |
| cyanomethyl | N#CCCC(N)C#N | N#C[CH]CCC#N + [NH2] | 79.1 |
| vinyl | C=CCC(N)C#N | C=CC[CH]C#N + [NH2] | 79.2 |
| hydroxymethyl | N#CC(N)CCO | N#C[CH]CCO + [NH2] | 79.3 |
| phenyl | N#CC(N)Cc1ccccc1 | N#C[CH]Cc1ccccc1 + [NH2] | 79.4 |
| ethynyl | C#CCC(N)C#N | C#CC[CH]C#N + [NH2] | 79.5 |
| 4-chlorophenyl | N#CC(N)Cc1ccc(Cl)cc1 | N#C[CH]Cc1ccc(Cl)cc1 + [NH2] | 79.6 |
| 4-fluorophenyl | N#CC(N)Cc1ccc(F)cc1 | N#C[CH]Cc1ccc(F)cc1 + [NH2] | 79.6 |
| cyano | N#CCC(N)C#N | N#C[CH]CC#N + [NH2] | 79.7 |
| trifluoromethoxy | N#CC(N)COC(F)(F)F | N#C[CH]COC(F)(F)F + [NH2] | 79.8 |

| substituent | molecule | product | bond dissociation enthalpy (kcal/mol) |
| --- | --- | --- | --- |
| dimethylamino | C#Cc1nc(N(C)C)co1 | C#Cc1nc(N(C)C)[c]o1 + [H] | 112.7 |
| tert-butyl | C#Cc1nc(C(C)(C)C)co1 | C#Cc1nc(C(C)(C)C)[c]o1 + [H] | 121.0 |
| cyclopropyl | C#Cc1nc(C2CC2)co1 | C#Cc1nc(C2CC2)[c]o1 + [H] | 121.0 |
| vinyl | C#Cc1nc(C=C)co1 | C#Cc1nc(C=C)[c]o1 + [H] | 121.2 |
| aminomethyl | C#Cc1nc(CN)co1 | C#Cc1nc(CN)[c]o1 + [H] | 121.3 |
| H | C#Cc1ncco1 | C#Cc1nc[c]o1 + [H] | 121.3 |
| ethynyl | C#Cc1coc(C#C)n1 | C#Cc1[c]oc(C#C)n1 + [H] | 122.0 |
| methylthio | C#Cc1nc(SC)co1 | C#Cc1nc(SC)[c]o1 + [H] | 122.2 |
| formyl | C#Cc1nc(C=O)co1 | C#Cc1nc(C=O)[c]o1 + [H] | 122.3 |
| acetyl | C#Cc1nc(C(C)=O)co1 | C#Cc1nc(C(C)=O)[c]o1 + [H] | 122.3 |
| methoxycarbonyl | C#Cc1nc(C(=O)OC)co1 | C#Cc1nc(C(=O)OC)[c]o1 + [H] | 122.5 |
| methoxy | C#Cc1nc(OC)co1 | C#Cc1nc(OC)[c]o1 + [H] | 122.6 |
| carbamoyl | C#Cc1nc(C(N)=O)co1 | C#Cc1nc(C(N)=O)[c]o1 + [H] | 122.9 |
| bromo | C#Cc1nc(Br)co1 | C#Cc1nc(Br)[c]o1 + [H] | 123.0 |
| chloro | C#Cc1nc(Cl)co1 | C#Cc1nc(Cl)[c]o1 + [H] | 123.0 |
| hydroxy | C#Cc1nc(O)co1 | C#Cc1nc(O)[c]o1 + [H] | 123.2 |
| carboxy | C#Cc1nc(C(=O)O)co1 | C#Cc1nc(C(=O)O)[c]o1 + [H] | 123.2 |
| methylsulfonyl | C#Cc1nc(S(C)(=O)=O)co1 | C#Cc1nc(S(C)(=O)=O)[c]o1 + [H] | 123.4 |
| acetamido | C#Cc1nc(NC(C)=O)co1 | C#Cc1nc(NC(C)=O)[c]o1 + [H] | 123.4 |
| nitro | C#Cc1nc([N+](=O)[O-])co1 | C#Cc1nc([N+](=O)[O-])[c]o1 + [H] | 123.8 |